A distorted molecule: calculated positions (Å) and forces (eV/Å, ±0.009); atoms in the order of the SMILES, hydrogens last

COC(N)(Cc1ccco1)OC

Energy above the relaxed shape: 0.209 eV

atom	x (Å)	y (Å)	z (Å)	Fx (eV/Å)	Fy (eV/Å)	Fz (eV/Å)
C1	0.509	-0.243	2.278	-1.088	0.051	-1.042
O2	-0.586	-0.029	1.340	1.111	0.402	0.605
C3	-0.287	0.897	0.304	1.290	-0.817	0.334
N4	-1.497	1.005	-0.397	-0.859	0.387	0.101
C5	0.892	0.388	-0.567	0.950	0.209	1.055
C6	0.635	-0.879	-1.253	0.110	-1.811	0.582
C7	0.781	-2.200	-0.865	-0.052	0.979	-0.577
C8	0.297	-2.985	-1.954	-0.378	-0.332	-0.343
C9	-0.150	-2.113	-2.894	0.305	0.059	-0.391
O10	0.081	-0.834	-2.494	-0.227	0.277	0.045
O11	0.170	2.127	0.778	-0.226	0.080	0.271
C12	-0.771	2.822	1.599	0.658	-0.646	0.306
H13	0.953	0.669	2.613	0.158	0.786	0.039
H14	1.281	-0.866	1.857	0.204	-0.318	-0.242
H15	0.059	-0.726	3.111	-0.295	-0.478	0.594
H16	-1.978	0.133	-0.349	-0.366	-0.488	0.073
H17	-1.340	1.212	-1.356	0.108	0.268	-0.739
H18	1.088	1.125	-1.314	0.047	0.753	-0.517
H19	1.840	0.351	0.045	-1.089	-0.128	-0.542
H20	1.200	-2.556	0.056	0.013	0.030	0.103
H21	0.256	-4.061	-2.067	0.056	0.221	0.214
H22	-0.545	-2.212	-3.902	0.104	-0.065	0.473
H23	-1.065	2.218	2.455	0.029	-0.125	0.090
H24	-1.647	3.067	1.054	-0.732	0.306	-0.555
H25	-0.262	3.699	1.950	0.172	0.405	0.063

Bond to hydrogen, length, relaxed length, force on H away from its neighbour:
C1–H13 1.068 1.090 0.749
C1–H14 1.078 1.092 0.425
C1–H15 1.063 1.085 0.808
N4–H16 0.997 1.010 0.607
N4–H17 0.994 1.011 0.786
C5–H18 1.068 1.090 0.890
C5–H19 1.129 1.088 -1.204
C7–H20 1.073 1.075 0.084
C8–H21 1.083 1.075 -0.244
C9–H22 1.087 1.074 -0.470
C12–H23 1.088 1.090 0.132
C12–H24 1.060 1.087 0.961
C12–H25 1.073 1.086 0.433